Geometry and vibrations of CC(=O)N[C@@H]1CCNC[C@H]1O, C7H14N2O2, computed (isolated molecules, Å, at the energy minimum)

Frequencies (harmonic, cm-1): 52, 62, 86, 132, 183, 230, 286, 296, 370, 375, 411, 432, 460, 476, 505, 557, 587, 637, 668, 803, 834, 909, 945, 963, 987, 1021, 1031, 1063, 1100, 1115, 1136, 1145, 1171, 1183, 1201, 1251, 1277, 1299, 1314, 1323, 1346, 1369, 1390, 1404, 1412, 1428, 1467, 1480, 1483, 1493, 1494, 1506, 1514, 1555, 1719, 2942, 2953, 3006, 3029, 3041, 3058, 3088, 3090, 3106, 3145, 3148, 3548, 3646, 3662
Zero-point energy: 137.8 kcal/mol
Entropy at 298.15 K (vibrations below 60 cm^-1 counted as 60): 433.3 J/(mol K)
Rotational constants (GHz): 2.207, 0.695, 0.574

25
C7H14N2O2
H 1.8162 -0.5540 -1.1855
H 2.5896 -2.3512 2.7424
C -0.0767 -0.0836 -1.3140
C -1.2706 0.7841 0.7154
H 0.8441 0.9186 0.3244
H 0.2382 1.9392 -1.9181
H 0.9312 -2.9352 2.4902
H -0.9622 2.7955 0.0332
N 0.3746 -0.9865 0.9514
C -0.5436 1.1731 -2.0330
H -2.6630 2.3572 0.2530
H -0.3614 -1.4732 1.4307
H -0.6412 0.9507 -3.0939
H -2.0566 0.0262 0.6571
H -1.1393 1.0609 1.7626
C 0.0315 0.2001 0.1803
C 1.6434 -1.4309 1.0873
H -2.2058 2.3528 -2.0443
N -1.8303 1.5922 -1.4959
O 1.1439 -0.5063 -1.8805
H -0.8322 -0.8642 -1.4602
C 1.8450 -2.6146 1.9951
H 2.2430 -3.4364 1.4041
C -1.7011 1.9906 -0.1029
O 2.5831 -0.9049 0.5012